**Electron affinities of radicals (computed, isolated molecules, 298.15 K, from a machine-learned potential, ±0.02 eV)**

| radical | anion | electron affinity (eV) |
| --- | --- | --- |
| [NH]C(=O)CN=CCBr | [NH-]C(=O)CN=CCBr | 3.252 |
| C=CC[CH]C(=O)OC(=O)CCCl | C=CC[CH-]C(=O)OC(=O)CCCl | 2.648 |
| CO[CH]C(=O)c1nc(Cl)c[nH]1 | CO[CH-]C(=O)c1nc(Cl)c[nH]1 | 2.058 |
| COCC(=O)C1=NC(Cl)=C[N]1 | COCC(=O)c1nc(Cl)c[n-]1 | 3.569 |